Calculated reaction enthalpies from bond strengths (isolated molecules, 298.15 K, bond dissociation enthalpies in kJ/mol, ±3 kJ/mol):

CS(=O)(=O)CC(CCCl)Cc1ccccc1 + O -> OCCl + CC(Cc1ccccc1)CS(C)(=O)=O; broken C-C in CS(=O)(=O)CC(CCCl)Cc1ccccc1 372.5, O-H in O 496.4; formed C-O in OCCl 395.7, C-H in CC(Cc1ccccc1)CS(C)(=O)=O 428.9; ΔH 868.9 - 824.6 = 44.3 kJ/mol

CS(=O)(=O)CCC(CN)S(C)(=O)=O + O -> CS(=O)(=O)CCC(O)S(C)(=O)=O + CN; broken C-C in CS(=O)(=O)CCC(CN)S(C)(=O)=O 351.9, O-H in O 496.4; formed C-O in CS(=O)(=O)CCC(O)S(C)(=O)=O 408.3, C-H in CN 387.8; ΔH 848.3 - 796.1 = 52.2 kJ/mol